Vibrations, computed (gas phase, harmonic)

CC[C@H]1CSc2snnc21, C6H8N2S2

Vibrational wavenumbers, cm⁻¹: 74, 108, 123, 200, 238, 244, 324, 347, 402, 473, 537, 554, 569, 628, 700, 718, 789, 830, 849, 947, 1009, 1011, 1072, 1097, 1122, 1131, 1203, 1232, 1268, 1271, 1300, 1331, 1381, 1402, 1426, 1471, 1485, 1496, 1508, 1513, 3027, 3042, 3056, 3070, 3078, 3116, 3131, 3136
Zero-point energy: 359.1 kJ/mol
Entropy at 298.15 K (vibrations below 60 cm^-1 counted as 60): 401.5 J/(mol K)
Rotational constants (GHz): 1.369, 0.998, 0.644

CC[C@H]1Cc2c(ncnc2[C@](CN)(CO)OC)[C@H]([N+](=O)[O-])C1, C14H22N4O4

Vibrational wavenumbers, cm⁻¹: 26, 29, 46, 68, 69, 89, 92, 103, 126, 148, 163, 167, 198, 208, 234, 239, 255, 279, 300, 320, 325, 330, 342, 353, 382, 412, 422, 441, 467, 495, 519, 531, 543, 582, 640, 658, 697, 726, 739, 776, 788, 820, 840, 869, 884, 892, 915, 924, 948, 966, 974, 984, 1018, 1026, 1031, 1071, 1080, 1097, 1110, 1121, 1144, 1148, 1159, 1178, 1182, 1187, 1194, 1208, 1216, 1243, 1254, 1268, 1280, 1301, 1313, 1318, 1329, 1340, 1365, 1373, 1377, 1384, 1394, 1397, 1415, 1422, 1424, 1431, 1462, 1479, 1482, 1489, 1494, 1498, 1501, 1508, 1510, 1516, 1518, 1528, 1595, 1607, 1616, 1639, 3001, 3015, 3019, 3022, 3023, 3039, 3040, 3043, 3063, 3087, 3099, 3100, 3112, 3119, 3130, 3130, 3141, 3144, 3188, 3504, 3595, 3666
Zero-point energy: 974.1 kJ/mol
Entropy at 298.15 K (vibrations below 60 cm^-1 counted as 60): 634.5 J/(mol K)
Rotational constants (GHz): 0.419, 0.224, 0.181